# Computed deprotonation enthalpies (gas phase, 298.15 K, ±2 kJ/mol)

## CSc1ccc2cc(C(=O)O)oc2c1

ion formed: atom; deprotonation enthalpy (kJ/mol)
- CSc1ccc2cc(C(=O)[O-])oc2c1: O; 1397

## NC(=O)C1=NNCC1

- NC(=O)C1=N[N-]CC1: N; 1479
- [NH-]C(=O)C1=NNCC1: N; 1515

## CC(C)(C)CNS(=O)(=O)CC#N

- CC(C)(C)C[N-]S(=O)(=O)CC#N: N; 1393
- CC(C)(C)CNS(=O)(=O)[CH-]C#N: C; 1413

## CS(=O)(=O)c1ccnc(N)c1

- CS(=O)(=O)c1ccnc([NH-])c1: N; 1462
- [CH2-]S(=O)(=O)c1ccnc(N)c1: C; 1501

## CC(C)(C)c1ncc(CN)cn1

- CC(C)(C)c1ncc(C[NH-])cn1: N; 1599

## CC(=O)NCOC(=O)COC(F)(F)F

- CC(=O)[N-]COC(=O)COC(F)(F)F: N; 1454
- CC(=O)NCOC(=O)[CH-]OC(F)(F)F: C; 1459
- [CH2-]C(=O)NCOC(=O)COC(F)(F)F: C; 1521